## Computed reaction enthalpies from bond strengths (gas phase, 298.15 K, bond dissociation enthalpies in kJ/mol, machine-learned potential, ±2 kJ/mol)

CSCCCCCC(N)=O + hydrogen, [H][H] → CCC(N)=O + CCCSC: ΔH -38.3 kJ/mol
  broken: C-C in CSCCCCCC(N)=O 375.5, H-H in hydrogen, [H][H] 435.4
  formed: C-H in CCC(N)=O 425.1, C-H in CCCSC 424.1

NC(=O)CCCCC[N+](=O)[O-] + methane, C → CNC(=O)CCCCC[N+](=O)[O-] + hydrogen, [H][H]: ΔH 77.8 kJ/mol
  broken: N-H in NC(=O)CCCCC[N+](=O)[O-] 470.7, C-H in methane, C 438.0
  formed: N-C in CNC(=O)CCCCC[N+](=O)[O-] 395.5, H-H in hydrogen, [H][H] 435.4

C=CCC=CC(=O)CO + methane, C → CC=CC(=O)CO + propene, C=CC: ΔH 7.4 kJ/mol
  broken: C-C in C=CCC=CC(=O)CO 365.1, C-H in methane, C 438.0
  formed: C-C in CC=CC(=O)CO 430.1, C-H in propene, C=CC 365.6